# Isomers (calculated, isolated molecules, 298.15 K)

## C7H6N6O3S (±0.012 eV)

isomer: relative enthalpy (eV)
CS(=O)(=O)c1nncnc1/C=N\c1conn1: 0.149
CS(=O)(=O)c1nncnc1/C=N/c1conn1: 0.000

## C9H11N (±0.009 eV)

C=CC/C=C\C=C/CC#N: 0.152
C=CC/C=C/C=C\CC#N: 0.083
C=CC/C=C\C=C\CC#N: 0.051
C=CC/C=C/C=C/CC#N: 0.000

## C5H10N2O3 (±0.009 eV)

CO/C(CN)=N\CC(=O)O: 0.111
CO/C(CN)=N/CC(=O)O: 0.000

## C10H9NO2 (±0.02 eV)

c1coc(-c2cc(C3CC3)no2)c1: 1.473
COc1ccc(-c2ccno2)cc1: 0.417
Cc1cc(Oc2ccccc2)on1: 0.388
COc1cc(-c2ccccc2)on1: 0.340
OCc1cc(-c2ccccc2)no1: 0.191
Oc1cc(Cc2ccccc2)no1: 0.000

## C16H16N4O2 (±0.014 eV)

CC(=O)Nc1cc2c(cc1/C=C\c1ccnnn1)OC[C@H]2C: 0.011
CC(=O)Nc1cc2c(cc1/C=C/c1ccnnn1)OC[C@H]2C: 0.000

## C11H14N2O3 (±0.011 eV)

CN(C)/C=C(/O)Cc1ccc([N+](=O)[O-])cc1: 0.185
CN(C)/C=C(\O)Cc1ccc([N+](=O)[O-])cc1: 0.000

## C15H14ClN (±0.012 eV)

Clc1ccc([C@H]2CC[C@H]2c2ccncc2)cc1: 0.072
Clc1ccc([C@H]2CC[C@@H]2c2ccncc2)cc1: 0.000

## C13H17NO3 (±0.03 eV)

O=C(Oc1ccon1)[C@]12CCCC[C@H]1CCC2: 1.478
CC(=O)n1ccc(O[C@H]2CC[C@@H]3COC[C@@H]32)c1: 1.062
CC(C)[C@H]1CC[C@@H](Oc2ccnc(C=O)c2)O1: 0.722
COc1cncc(C(=O)OC2CCCCC2)c1: 0.304
O=C(O[C@H]1CCC[C@H](CO)C1)c1ccccn1: 0.074
O=C(N[C@H]1CCCCOC1)c1ccccc1O: 0.000